Enthalpies of homolysis (computed, isolated molecules, 298.15 K, ±2 kJ/mol)

CN(C)c1cc(C(F)(F)F)[nH]n1

bond	radicals formed	enthalpy of homolysis (kJ/mol)
C-H	CN(C)c1[c]c(C(F)(F)F)[nH]n1 + hydrogen atom, [H]	506
C-F	CN(C)c1cc([C](F)F)[nH]n1 + fluorine atom, [F]	500
C-C	CN(C)c1c[c][nH]n1 + F[C](F)F	480
C-N	C[N]C + FC(F)(F)c1c[c]n[nH]1	430
C-H	[CH2]N(C)c1cc(C(F)(F)F)[nH]n1 + hydrogen atom, [H]	384
N-H	CN(C)C1=N[N]C(C(F)(F)F)=C1 + hydrogen atom, [H]	369
C-N	methyl radical, [CH3] + C[N]c1cc(C(F)(F)F)[nH]n1	304

CN(C)c1c[nH]c(CCO)c1S(N)(=O)=O

bond	radicals formed	enthalpy of homolysis (kJ/mol)
C-H	CN(C)c1[c][nH]c(CCO)c1S(N)(=O)=O + hydrogen atom, [H]	498
C-C	CN(C)c1c[nH][c]c1S(N)(=O)=O + [CH2]CO	490
N-H	CN(C)c1c[nH]c(CCO)c1S([NH])(=O)=O + hydrogen atom, [H]	444
O-H	CN(C)c1c[nH]c(CC[O])c1S(N)(=O)=O + hydrogen atom, [H]	443
C-N	C[N]C + NS(=O)(=O)c1[c]c[nH]c1CCO	423
C-O	[CH2]Cc1[nH]cc(N(C)C)c1S(N)(=O)=O + hydroxyl radical, [OH]	408
C-S	CN(C)c1[c]c(CCO)[nH]c1 + N[S](=O)=O	404
C-H	CN(C)c1c[nH]c(C[CH]O)c1S(N)(=O)=O + hydrogen atom, [H]	392
C-H	[CH2]N(C)c1c[nH]c(CCO)c1S(N)(=O)=O + hydrogen atom, [H]	387
C-H	CN(C)c1c[nH]c([CH]CO)c1S(N)(=O)=O + hydrogen atom, [H]	374
N-H	CN(C)C1=C[N]C(CCO)=C1S(N)(=O)=O + hydrogen atom, [H]	357
N-S	CN(C)c1c[nH]c(CCO)c1[S](=O)=O + amino radical, [NH2]	339
C-C	[CH2]c1[nH]cc(N(C)C)c1S(N)(=O)=O + [CH2]O	320
C-N	methyl radical, [CH3] + C[N]c1c[nH]c(CCO)c1S(N)(=O)=O	280